# Reaction energies (calculated, isolated molecules, 298.15 K, ±0.4 to 1.1 kcal/mol)

reaction	type	reaction enthalpy (kcal/mol)
O=C(O)CS + methanol, CO -> COC(=O)CS + water, O	esterification with methanol	-5.2
O=C(O)CS -> methanethiol, CS + carbon dioxide, O=C=O	loss of carbon dioxide	-8.7
O=C(O)CS + methane, C -> CCS + formic acid, O=CO	exchange of groups with methane	6.9
O=C(O)CS + methylamine, CN -> CNC(=O)CS + water, O	condensation of the acid with methylamine	-9.0
CC(=O)NCNCS(C)(=O)=O + methane, C -> ethane, CC + CS(=O)(=O)CNCNC=O	exchange of groups with methane	9.5
CC(=O)NCNCS(C)(=O)=O + water, O -> acetic acid, CC(=O)O + CS(=O)(=O)CNCN	hydrolysis of the C(=O)-N bond	7.1
CC(=O)NCNCS(C)(=O)=O + chlorine, ClCl -> CC(=O)NCNCS(=O)(=O)CCl + hydrogen chloride, Cl	chlorination of a saturated carbon	-21.0
CC(=O)NCNCS(C)(=O)=O + chlorine, ClCl -> CS(=O)(=O)CNCNC(=O)CCl + hydrogen chloride, Cl	chlorination of a saturated carbon	-23.3
CN(C)N1CCOC(C#N)C1 + methane, C -> hydrogen cyanide, C#N + CC1CN(N(C)C)CCO1	exchange of groups with methane	3.7
CN(C)N1CCOC(C#N)C1 + chlorine, ClCl -> CN(C)N1CC(C#N)OCC1Cl + hydrogen chloride, Cl	chlorination of a saturated carbon	-33.6
CN(C)N1CCOC(C#N)C1 + chlorine, ClCl -> CN(C)N1CC(Cl)OC(C#N)C1 + hydrogen chloride, Cl	chlorination of a saturated carbon	-29.9
CN(C)N1CCOC(C#N)C1 + water, O -> CN(C)N1CCOC(C(N)=O)C1	addition of water to the C≡N bond	-23.0
CN(CS)C(=O)CBr + ammonia, N -> CN(CS)C(=O)CN + hydrogen bromide, Br	exchange of bromine for amino	2.0
CN(CS)C(=O)CBr + hydrogen chloride, Cl -> CN(CS)C(=O)CCl + hydrogen bromide, Br	exchange of bromine for chlorine	2.7
CN(CS)C(=O)CBr + water, O -> CNCS + O=C(O)CBr	hydrolysis of the C(=O)-N bond	7.7
CN(CS)C(=O)CBr + chlorine, ClCl -> CN(CS)C(=O)C(Cl)Br + hydrogen chloride, Cl	chlorination of a saturated carbon	-23.6
COCC(=O)C=CCS + chlorine, ClCl -> COCC(=O)C=CC(S)Cl + hydrogen chloride, Cl	chlorination of a saturated carbon	-26.4
COCC(=O)C=CCS + 1,3-butadiene, C=CC=C -> COCC(=O)C1CC=CCC1CS	Diels-Alder reaction with 1,3-butadiene	-37.3
COCC(=O)C=CCS + hydrogen chloride, Cl -> COCC(=O)CC(Cl)CS	addition of hydrogen chloride to the C=C bond	-14.3
COCC(=O)C=CCS + hydrogen bromide, Br -> COCC(=O)C(Br)CCS	addition of hydrogen bromide to the C=C bond	-15.1
CSc1ccc(C#N)nn1 + chlorine, ClCl -> CSc1cc(Cl)c(C#N)nn1 + hydrogen chloride, Cl	chlorination of the aromatic ring	-26.5
CSc1ccc(C#N)nn1 + water, O -> CSc1ccc(C(N)=O)nn1	addition of water to the C≡N bond	-26.0
CSc1ccc(C#N)nn1 + nitric acid, O[N+](=O)[O-] -> CSc1cc([N+](=O)[O-])c(C#N)nn1 + water, O	nitration of the aromatic ring with nitric acid	-19.6
CSc1ccc(C#N)nn1 + nitric acid, O[N+](=O)[O-] -> CSc1nnc(C#N)cc1[N+](=O)[O-] + water, O	nitration of the aromatic ring with nitric acid	-18.4
CC(=O)NN1CC(Br)CC1=O + methane, C -> ethane, CC + O=CNN1CC(Br)CC1=O	exchange of groups with methane	10.0
CC(=O)NN1CC(Br)CC1=O + hydrogen chloride, Cl -> CC(=O)NN1CC(Cl)CC1=O + hydrogen bromide, Br	exchange of bromine for chlorine	1.7
CC(=O)NN1CC(Br)CC1=O -> CC(=O)NN1CC=CC1=O + hydrogen bromide, Br	loss of hydrogen bromide	13.9
CC(=O)NN1CC(Br)CC1=O + ammonia, N -> CC(=O)NN1CC(N)CC1=O + hydrogen bromide, Br	exchange of bromine for amino	2.8
NC(=O)Nc1ccco1 + nitric acid, O[N+](=O)[O-] -> NC(=O)Nc1ccc([N+](=O)[O-])o1 + water, O	nitration of the aromatic ring with nitric acid	-26.4
NC(=O)Nc1ccco1 + chlorine, ClCl -> NC(=O)Nc1cc(Cl)co1 + hydrogen chloride, Cl	chlorination of the aromatic ring	-25.6
NC(=O)Nc1ccco1 + water, O -> ammonia, N + O=C(O)Nc1ccco1	hydrolysis of the C(=O)-N bond	-0.3
NC(=O)Nc1ccco1 + nitric acid, O[N+](=O)[O-] -> NC(=O)Nc1cc([N+](=O)[O-])co1 + water, O	nitration of the aromatic ring with nitric acid	-26.5
CCCC(O)C=O -> CCC=CC=O + water, O	loss of water	7.6
CCCC(O)C=O -> CCCC(=O)C=O + hydrogen, [H][H]	loss of hydrogen from the alcohol	19.5
CCCC(O)C=O + methanol, CO -> CCCC(O)C(O)OC	addition of methanol to the carbonyl group	-13.0
CCCC(O)C=O + hydroxylamine, NO -> CCCC(O)C=NO + water, O	oxime formation	-11.4
COC(=O)c1ccccc1Cc1ccccc1 + chlorine, ClCl -> COC(=O)c1ccccc1C(Cl)c1ccccc1 + hydrogen chloride, Cl	chlorination of a saturated carbon	-27.7
COC(=O)c1ccccc1Cc1ccccc1 + nitric acid, O[N+](=O)[O-] -> COC(=O)c1c(Cc2ccccc2)cccc1[N+](=O)[O-] + water, O	nitration of the aromatic ring with nitric acid	-26.9
COC(=O)c1ccccc1Cc1ccccc1 + chlorine, ClCl -> COC(=O)c1cc(Cl)ccc1Cc1ccccc1 + hydrogen chloride, Cl	chlorination of the aromatic ring	-29.0
COC(=O)c1ccccc1Cc1ccccc1 + nitric acid, O[N+](=O)[O-] -> COC(=O)c1cccc([N+](=O)[O-])c1Cc1ccccc1 + water, O	nitration of the aromatic ring with nitric acid	-25.7
CC(CCC#N)C(C)(C)C + methane, C -> neopentane, CC(C)(C)C + CCCCC#N	exchange of groups with methane	0.2
CC(CCC#N)C(C)(C)C + chlorine, ClCl -> CC(C(Cl)CC#N)C(C)(C)C + hydrogen chloride, Cl	chlorination of a saturated carbon	-28.6
CC(CCC#N)C(C)(C)C + water, O -> CC(CCC(N)=O)C(C)(C)C	addition of water to the C≡N bond	-17.0
CC(CCC#N)C(C)(C)C + chlorine, ClCl -> CC(CCC#N)C(C)(C)CCl + hydrogen chloride, Cl	chlorination of a saturated carbon	-28.7
CC(C)(C)CCc1cccc(-c2ccccc2)c1 + nitric acid, O[N+](=O)[O-] -> CC(C)(C)CCc1ccc([N+](=O)[O-])c(-c2ccccc2)c1 + water, O	nitration of the aromatic ring with nitric acid	-26.6
CC(C)(C)CCc1cccc(-c2ccccc2)c1 + methane, C -> isobutane, CC(C)C + CCCc1cccc(-c2ccccc2)c1	exchange of groups with methane	4.4
CC(C)(C)CCc1cccc(-c2ccccc2)c1 + chlorine, ClCl -> CC(C)(C)CCc1cccc(-c2cccc(Cl)c2)c1 + hydrogen chloride, Cl	chlorination of the aromatic ring	-29.6
CC(C)(C)CCc1cccc(-c2ccccc2)c1 + chlorine, ClCl -> CC(C)(C)C(Cl)Cc1cccc(-c2ccccc2)c1 + hydrogen chloride, Cl	chlorination of a saturated carbon	-30.9